**Torsional profiles, computed (isolated molecules, the rest relaxed at each angle, atoms numbered as in the SMILES, hydrogens last, from a machine-learned potential, ±0.1 kcal/mol)**

**C=CC=C=CCCl**

| C1-C2-C3-C4 angle (degrees) | energy (kcal/mol) |
| --- | --- |
| -120 | 5.0 |
| -60 | 3.9 |
| 0 | 2.2 |
| 60 | 3.9 |
| 120 | 5.0 |
| 180 | 0.0 |

**O=C1OC[C@@H](c2ccc(F)cc2)[C@@H]1Cl**

| C4-C5-C6-C7 angle (degrees) | energy (kcal/mol) |
| --- | --- |
| -120 | 0.4 |
| -60 | 2.2 |
| 0 | 1.1 |
| 60 | 0.5 |
| 120 | 2.2 |
| 180 | 1.0 |

**ClC[C@@H]1CCO1**

| Cl1-C2-C3-C4 angle (degrees) | energy (kcal/mol) |
| --- | --- |
| -120 | 3.4 |
| -60 | 0.5 |
| 0 | 4.2 |
| 60 | 1.2 |
| 120 | 7.3 |
| 180 | 1.4 |

**O=Cc1c[nH]c2ccccc12**

| O1-C2-C3-C4 angle (degrees) | energy (kcal/mol) |
| --- | --- |
| -120 | 7.0 |
| -60 | 6.8 |
| 0 | 1.5 |
| 60 | 6.8 |
| 120 | 7.0 |
| 180 | 0.0 |